# Computed enthalpies of isomers of C13H18N6O3 (gas phase, 298.15 K, ±1.3 kJ/mol)

isomer,relative enthalpy (kJ/mol)
CN1CC[C@@H](C(=O)Nc2cnnc(NC(=O)C/C=N/O)c2)C1,4
CN1CC[C@@H](C(=O)Nc2cnnc(NC(=O)C/C=N\O)c2)C1,0